Geometry (calculated, gas phase, Å, at the energy minimum):

CC(=O)N[C@@H]1CC[C@@H](Br)CC1, C8H14BrNO

25
CC(=O)N[C@@H]1CC[C@@H](Br)CC1 C8H14BrNO
C -3.50 -1.64 0.70
C -2.47 -0.85 -0.06
O -2.62 -0.57 -1.24
N -1.37 -0.47 0.64
C -0.27 0.23 0.01
C 0.60 -0.70 -0.82
C 1.76 0.07 -1.46
C 2.57 0.77 -0.39
Br 4.04 1.76 -1.20
C 1.72 1.71 0.44
C 0.55 0.95 1.07
H -3.31 -1.68 1.77
H -4.48 -1.20 0.53
H -3.52 -2.66 0.32
H -1.27 -0.78 1.59
H -0.72 0.97 -0.66
H 0.99 -1.48 -0.16
H -0.01 -1.18 -1.58
H 2.39 -0.61 -2.03
H 1.37 0.82 -2.15
H 3.06 0.04 0.25
H 2.32 2.18 1.21
H 1.33 2.50 -0.21
H -0.08 1.63 1.64
H 0.94 0.21 1.78

Rotational constants (GHz): 2.903, 0.266, 0.254

NC(=O)c1cccnc1N, C6H7N3O

17
NC(=O)c1cccnc1N C6H7N3O
N -2.62 -0.10 -0.60
C -1.49 -0.84 -0.39
O -1.53 -2.06 -0.49
C -0.27 -0.10 0.00
C -0.32 1.21 0.48
C 0.84 1.87 0.82
C 2.04 1.19 0.67
N 2.14 -0.06 0.23
C 1.01 -0.71 -0.09
N 1.16 -1.98 -0.54
H -2.54 0.87 -0.85
H -3.40 -0.60 -0.98
H -1.28 1.69 0.62
H 0.83 2.88 1.21
H 2.98 1.67 0.92
H 0.35 -2.56 -0.58
H 2.08 -2.37 -0.44

Rotational constants (GHz): 2.372, 1.227, 0.818

Fc1cc(-c2ccccc2)[nH]n1, C9H7FN2

19
Fc1cc(-c2ccccc2)[nH]n1 C9H7FN2
F 1.81 0.55 4.28
C 1.39 0.08 3.12
C 0.77 0.82 2.10
C 0.53 -0.12 1.12
C -0.10 -0.01 -0.20
C -0.80 -1.08 -0.75
C -1.38 -0.96 -2.01
C -1.27 0.23 -2.72
C -0.58 1.30 -2.17
C 0.00 1.19 -0.91
N 1.00 -1.29 1.61
N 1.55 -1.19 2.83
H 0.50 1.86 2.11
H -0.92 -1.99 -0.19
H -1.92 -1.80 -2.43
H -1.73 0.32 -3.70
H -0.50 2.23 -2.71
H 0.56 2.01 -0.49
H 1.07 -2.17 1.12

Rotational constants (GHz): 3.228, 0.484, 0.429